Computed vibrations (gas phase, harmonic):

**CCO[C@@H]1CCCc2nnoc2[C@H]1S(C)(=O)=O, C10H16N2O4S**

Vibrational wavenumbers, cm⁻¹: 27, 38, 47, 77, 82, 119, 141, 191, 216, 220, 233, 250, 260, 278, 300, 321, 331, 366, 381, 431, 459, 478, 519, 549, 632, 659, 664, 693, 729, 759, 779, 804, 819, 827, 874, 907, 929, 968, 974, 981, 999, 1008, 1076, 1090, 1109, 1130, 1142, 1162, 1180, 1182, 1208, 1221, 1225, 1258, 1300, 1314, 1334, 1356, 1359, 1371, 1385, 1395, 1397, 1404, 1421, 1424, 1430, 1446, 1459, 1460, 1483, 1490, 1495, 1498, 1504, 1520, 1677, 3023, 3036, 3042, 3044, 3046, 3051, 3063, 3084, 3089, 3097, 3099, 3106, 3121, 3132, 3169, 3181
Zero-point energy: 168.1 kcal/mol
Entropy at 298.15 K (vibrations below 60 cm^-1 counted as 60): 542.7 J/(mol K)
Rotational constants (GHz): 0.499, 0.417, 0.324

**C=C[C@@]1(Cl)CS[C@@](/C=N/O)([N+](=O)[O-])[C@@]1(CCO)SCC, C11H17ClN2O4S2**

Vibrational wavenumbers, cm⁻¹: 37, 43, 53, 58, 67, 80, 100, 112, 133, 149, 157, 182, 194, 198, 218, 237, 245, 247, 254, 262, 279, 286, 301, 312, 336, 353, 380, 383, 401, 422, 433, 439, 483, 536, 621, 633, 664, 671, 706, 750, 770, 786, 800, 803, 826, 866, 902, 949, 955, 960, 981, 1002, 1008, 1021, 1044, 1056, 1059, 1076, 1079, 1088, 1120, 1135, 1147, 1198, 1203, 1245, 1269, 1279, 1281, 1289, 1304, 1322, 1329, 1361, 1365, 1415, 1434, 1446, 1459, 1479, 1496, 1501, 1510, 1510, 1541, 1613, 1684, 1687, 3027, 3045, 3061, 3079, 3083, 3086, 3121, 3128, 3133, 3136, 3153, 3160, 3164, 3188, 3254, 3833, 3854
Zero-point energy: 178.1 kcal/mol
Entropy at 298.15 K (vibrations below 60 cm^-1 counted as 60): 652.1 J/(mol K)
Rotational constants (GHz): 0.314, 0.273, 0.220

**Fc1ccc([C@@H]2C=C(OC(F)(F)F)C2)cc1, C11H8F4O**

Vibrational wavenumbers, cm⁻¹: 20, 25, 38, 89, 109, 124, 217, 238, 282, 350, 401, 412, 422, 424, 435, 480, 538, 546, 574, 631, 642, 688, 718, 734, 789, 830, 832, 843, 852, 900, 918, 957, 970, 980, 1012, 1020, 1034, 1108, 1113, 1176, 1182, 1209, 1222, 1225, 1238, 1256, 1266, 1300, 1305, 1321, 1354, 1369, 1451, 1485, 1552, 1643, 1659, 1690, 3068, 3070, 3128, 3179, 3180, 3214, 3216, 3239
Zero-point energy: 106.5 kcal/mol
Entropy at 298.15 K (vibrations below 60 cm^-1 counted as 60): 485.0 J/(mol K)
Rotational constants (GHz): 1.589, 0.201, 0.189

**O=[N+]([O-])c1ccc(CC[C@@H]2CO2)cc1, C10H11NO3**

Vibrational wavenumbers, cm⁻¹: 26, 35, 55, 68, 117, 145, 219, 241, 310, 360, 381, 408, 418, 481, 529, 557, 630, 641, 708, 753, 772, 786, 851, 854, 866, 871, 906, 943, 986, 992, 999, 1031, 1036, 1099, 1116, 1128, 1134, 1164, 1177, 1198, 1204, 1234, 1263, 1294, 1331, 1344, 1360, 1368, 1386, 1449, 1460, 1481, 1500, 1535, 1536, 1584, 1650, 1654, 3039, 3054, 3091, 3107, 3113, 3135, 3180, 3186, 3209, 3233, 3234
Zero-point energy: 124.7 kcal/mol
Entropy at 298.15 K (vibrations below 60 cm^-1 counted as 60): 468.5 J/(mol K)
Rotational constants (GHz): 1.675, 0.317, 0.292

**O=S(=O)(Nc1cccnn1)c1cncc(S)n1, C8H7N5O2S2**

Vibrational wavenumbers, cm⁻¹: 14, 25, 28, 109, 126, 147, 168, 199, 244, 259, 287, 296, 325, 349, 384, 394, 457, 467, 511, 539, 582, 611, 638, 641, 666, 702, 756, 763, 825, 850, 864, 908, 915, 929, 958, 964, 1016, 1022, 1038, 1068, 1121, 1138, 1180, 1189, 1200, 1210, 1224, 1240, 1306, 1348, 1414, 1436, 1449, 1472, 1475, 1558, 1600, 1610, 1627, 2714, 3181, 3200, 3215, 3224, 3238, 3535
Zero-point energy: 100.3 kcal/mol
Entropy at 298.15 K (vibrations below 60 cm^-1 counted as 60): 507.5 J/(mol K)
Rotational constants (GHz): 0.498, 0.329, 0.259

**C=C(CO/C=C/C(C)(C)C)[N+](=O)[O-], C9H15NO3**

Vibrational wavenumbers, cm⁻¹: 33, 40, 61, 71, 113, 148, 187, 213, 242, 289, 290, 316, 318, 345, 348, 384, 398, 419, 476, 476, 544, 602, 648, 707, 805, 833, 834, 894, 944, 952, 957, 961, 966, 975, 976, 1029, 1052, 1058, 1061, 1191, 1219, 1246, 1260, 1265, 1313, 1336, 1370, 1385, 1398, 1403, 1404, 1428, 1441, 1486, 1491, 1496, 1508, 1510, 1512, 1527, 1590, 1703, 1725, 3024, 3026, 3028, 3031, 3069, 3100, 3104, 3106, 3108, 3110, 3112, 3164, 3187, 3223, 3294
Zero-point energy: 147.0 kcal/mol
Entropy at 298.15 K (vibrations below 60 cm^-1 counted as 60): 499.1 J/(mol K)
Rotational constants (GHz): 1.896, 0.290, 0.267